Isomers, calculated (isolated molecules, 298.15 K)

C10H12N2O3 (±0.03 eV):

{"isomer": "CC(=O)NCC(=O)[C@H](O)c1ccncc1", "delta_h_relative_to_the_lowest_isomer_listed_ev": 0.000}
{"isomer": "CC(=O)N1COc2nccc(CCO)c21", "delta_h_relative_to_the_lowest_isomer_listed_ev": 0.372}
{"isomer": "Nc1ccc([C@H](CCC(=O)O)N=O)cc1", "delta_h_relative_to_the_lowest_isomer_listed_ev": 1.588}
{"isomer": "CCc1cccc(C(=O)NC[N+](=O)[O-])c1", "delta_h_relative_to_the_lowest_isomer_listed_ev": 2.198}
{"isomer": "CC(C)(C)c1cc(C=O)nc([N+](=O)[O-])c1", "delta_h_relative_to_the_lowest_isomer_listed_ev": 2.956}

C10H12N4O2S (±0.03 eV):

{"isomer": "COC(=O)c1nnnc2nc(C(C)(C)C)sc12", "delta_h_relative_to_the_lowest_isomer_listed_ev": 0.000}
{"isomer": "CN(C)c1cnc(S(C)(=O)=O)c2nccnc12", "delta_h_relative_to_the_lowest_isomer_listed_ev": 0.062}
{"isomer": "N#C/C(=N\\O)C1(Sc2ncon2)CCCCC1", "delta_h_relative_to_the_lowest_isomer_listed_ev": 1.823}
{"isomer": "COCN(C)c1ccc(Oc2ccnnn2)s1", "delta_h_relative_to_the_lowest_isomer_listed_ev": 2.361}

C10H9NO5 (±0.011 eV):

{"isomer": "CC(=O)O[C@H]1O[C@@H]1c1ccc([N+](=O)[O-])cc1", "delta_h_relative_to_the_lowest_isomer_listed_ev": 0.000}
{"isomer": "CC(=O)O[C@H]1O[C@H]1c1ccc([N+](=O)[O-])cc1", "delta_h_relative_to_the_lowest_isomer_listed_ev": 0.004}

C15H20O2 (±0.012 eV):

{"isomer": "C=C(CO/C=C\\C(C)C)c1ccc(OC)cc1", "delta_h_relative_to_the_lowest_isomer_listed_ev": 0.000}
{"isomer": "C=C(CO/C=C/C(C)C)c1ccc(OC)cc1", "delta_h_relative_to_the_lowest_isomer_listed_ev": 0.047}

C9H15F2OP (±0.01 eV):

{"isomer": "C=C[C@H](OC/C=C/C(F)F)P(C)C", "delta_h_relative_to_the_lowest_isomer_listed_ev": 0.000}
{"isomer": "C=C[C@H](OC/C=C\\C(F)F)P(C)C", "delta_h_relative_to_the_lowest_isomer_listed_ev": 0.092}

C12H14O2 (±0.01 eV):

{"isomer": "COC(=O)C/C=C/c1cccc(C)c1", "delta_h_relative_to_the_lowest_isomer_listed_ev": 0.000}
{"isomer": "COC(=O)C/C=C\\c1cccc(C)c1", "delta_h_relative_to_the_lowest_isomer_listed_ev": 0.050}

C10H10O (±0.02 eV):

{"isomer": "O=C(c1ccccc1)C1CC1", "delta_h_relative_to_the_lowest_isomer_listed_ev": 0.000}
{"isomer": "C=C(O)/C=C/c1ccccc1", "delta_h_relative_to_the_lowest_isomer_listed_ev": 0.035}
{"isomer": "C=C(/C=C\\O)c1ccccc1", "delta_h_relative_to_the_lowest_isomer_listed_ev": 0.202}
{"isomer": "C=CC(=C)Oc1ccccc1", "delta_h_relative_to_the_lowest_isomer_listed_ev": 0.592}
{"isomer": "C=C[C@H]1O[C@@H]1c1ccccc1", "delta_h_relative_to_the_lowest_isomer_listed_ev": 0.892}
{"isomer": "C=C(c1ccccc1)[C@H]1CO1", "delta_h_relative_to_the_lowest_isomer_listed_ev": 0.990}
{"isomer": "CC#Cc1ccc(OC)cc1", "delta_h_relative_to_the_lowest_isomer_listed_ev": 1.119}
{"isomer": "C#CCc1ccc(OC)cc1", "delta_h_relative_to_the_lowest_isomer_listed_ev": 1.439}
{"isomer": "C=C(C)C#CCc1ccco1", "delta_h_relative_to_the_lowest_isomer_listed_ev": 1.975}
{"isomer": "C=CCC#CCc1ccco1", "delta_h_relative_to_the_lowest_isomer_listed_ev": 2.182}
{"isomer": "CC#C[C@H]1C[C@@H]1c1ccco1", "delta_h_relative_to_the_lowest_isomer_listed_ev": 2.274}
{"isomer": "C#CC(=C)CO/C=C/C#CC", "delta_h_relative_to_the_lowest_isomer_listed_ev": 4.015}

C15H21N3S (±0.013 eV):

{"isomer": "C(=C\\[C@]12CCCCS[C@H]1NCCC2)/c1ccnnc1", "delta_h_relative_to_the_lowest_isomer_listed_ev": 0.000}
{"isomer": "C(=C\\[C@]12CCCCS[C@@H]1NCCC2)/c1ccnnc1", "delta_h_relative_to_the_lowest_isomer_listed_ev": 0.074}
{"isomer": "C(=C/[C@]12CCCCS[C@@H]1NCCC2)/c1ccnnc1", "delta_h_relative_to_the_lowest_isomer_listed_ev": 0.259}
{"isomer": "C(=C/[C@]12CCCCS[C@H]1NCCC2)/c1ccnnc1", "delta_h_relative_to_the_lowest_isomer_listed_ev": 0.313}